Computed acidities (isolated molecules, 298.15 K, ±2 kJ/mol):

COC1CCN(C(=O)O)C(=O)C1

ion formed	atom	deprotonation enthalpy (kJ/mol)
COC1[CH-]C(=O)N(C(=O)O)CC1	C	1427.5
COC1CCN(C(=O)[O-])C(=O)C1	O	1438.5

COC1CCN(C(C)(C)C)C(=O)C1

ion formed	atom	deprotonation enthalpy (kJ/mol)
COC1[CH-]C(=O)N(C(C)(C)C)CC1	C	1534.5

COC1CCN(C(C)=O)C(=O)C1

ion formed	atom	deprotonation enthalpy (kJ/mol)
COC1[CH-]C(=O)N(C(C)=O)CC1	C	1475.6
[CH2-]C(=O)N1CCC(OC)CC1=O	C	1530.0

COC1CCN(C(N)=O)C(=O)C1

ion formed	atom	deprotonation enthalpy (kJ/mol)
COC1[CH-]C(=O)N(C(N)=O)CC1	C	1480.9
COC1CCN(C([NH-])=O)C(=O)C1	N	1507.5

COC1CCN(C)C(=O)C1

ion formed	atom	deprotonation enthalpy (kJ/mol)
COC1[CH-]C(=O)N(C)CC1	C	1546.9

COC1CCN(C2CC2)C(=O)C1

ion formed	atom	deprotonation enthalpy (kJ/mol)
COC1[CH-]C(=O)N(C2CC2)CC1	C	1541.2